Computed conformers (gas phase, atoms numbered as in the SMILES, hydrogens last, from a machine-learned potential, ±0.004 eV)

**CS(=O)(=O)c1ccc(-c2ccccc2)cn1**

conformer: shape | energy above the lowest (eV)
- 1: C1-S2-C5-C6 -132°; C7-C8-C9-C10 39° | 0.000
- 2: C1-S2-C5-C6 138°; C7-C8-C9-C10 -141° | 0.003

**CS(=O)(=O)c1ccc(C(=O)O)nc1**

- 1: C1-S2-C5-C6 -91°; C7-C8-C9-O10 1°; C8-C9-O11-H19 0°; hydrogen bond O11-H···N12 2.00 Å | 0.000
- 2: C1-S2-C5-C6 94°; C7-C8-C9-O10 0°; C8-C9-O11-H19 -180° | 0.133
- 3: C1-S2-C5-C6 -96°; C7-C8-C9-O10 179°; C8-C9-O11-H19 -180° | 0.192

**CS(=O)(=O)c1ccc(CN)nc1**

- 1: C1-S2-C5-C6 -93°; C7-C8-C9-N10 -16°; C8-C9-N10-H20 167° | 0.000
- 2: C1-S2-C5-C6 -91°; C7-C8-C9-N10 17°; C8-C9-N10-H20 -165° | 0.004
- 3: C1-S2-C5-C6 -94°; C7-C8-C9-N10 -130°; C8-C9-N10-H20 63° | 0.006
- 4: C1-S2-C5-C6 90°; C7-C8-C9-N10 -172°; C8-C9-N10-H20 61° | 0.026

**CS(=O)(=O)c1ccc(CO)nc1**

- 1: C1-S2-C5-C6 -91°; C7-C8-C9-O10 177°; C8-C9-O10-H20 5°; hydrogen bond O10-H···N11 1.99 Å | 0.000
- 2: C1-S2-C5-C6 -96°; C7-C8-C9-O10 0°; C8-C9-O10-H20 -178° | 0.053

**CS(=O)(=O)c1ccc(Cl)cn1**

conformer: shape; energy above the lowest (eV)
- 1: C1-S2-C5-C6 -133°; 0.000
- 2: C1-S2-C5-C6 -180°; 0.035

**CSc1ccc(Br)nc1**

- 1: C1-S2-C3-C4 -179°; 0.000
- 2: C1-S2-C3-C4 57°; 0.040